## Reaction enthalpies from bond strengths, calculated (isolated molecules, 298.15 K, bond dissociation enthalpies in kJ/mol, ±2 kJ/mol)

CCCNC(=O)NC + [H][H] → C + CCCNC(N)=O
Broken: C-N in CCCNC(=O)NC 371, H-H in [H][H] 435
Formed: C-H in C 438, N-H in CCCNC(N)=O 449
ΔH = 806 - 887 = -81 kJ/mol

CCCNC(=O)NCC(=O)OC + Br → COC(=O)CNC(=O)NCCCBr + [H][H]
Broken: C-H in CCCNC(=O)NCC(=O)OC 423, Br-H in Br 365
Formed: C-Br in COC(=O)CNC(=O)NCCCBr 305, H-H in [H][H] 435
ΔH = 788 - 740 = 48 kJ/mol